Enthalpies of isomers, calculated (isolated molecules, 298.15 K)

**C7H12O4S (±0.2 kcal/mol)**

isomer: relative enthalpy (kcal/mol)
CC(=O)[C@@H]1CO[C@@H](S(C)(=O)=O)C1: 0.0
CC(=O)[C@@H]1CO[C@H](S(C)(=O)=O)C1: 1.1

**C18H18BrNO4 (±0.3 kcal/mol)**

O=C(O)c1cccc(CO[C@@H]2CCC[C@H]2Oc2cncc(Br)c2)c1: 0.0
O=C(O)c1cccc(CO[C@@H]2CCC[C@@H]2Oc2cncc(Br)c2)c1: 1.0

**C9H17NO (±0.5 kcal/mol)**

CC(C)(C)C[C@@H](C#N)CCO: 0.0
CC(=O)NCCCC1CCC1: 3.6
C/N=C(\CC(C)(C)C)C(C)=O: 4.7
C/N=C(/CC(C)=O)CC(C)C: 6.5
C/N=C(/CCCO)C1CCC1: 30.6

**C14H22N4O2 (±0.3 kcal/mol)**

OCc1ncc([C@@H](O)[C@@H]2CC[C@H]3CCCC[C@@H]3N2)nn1: 0.0
OCc1ncc([C@@H](O)[C@@H]2CC[C@H]3CCCC[C@H]3N2)nn1: 3.6
OCc1ncc([C@@H](O)[C@@H]2CC[C@@H]3CCCC[C@H]3N2)nn1: 4.4
OCc1ncc([C@@H](O)[C@H]2CC[C@@H]3CCCC[C@@H]3N2)nn1: 8.1

**C6H7NO2S (±0.2 kcal/mol)**

C=C[C@@H]1C(=O)NC(=O)[C@H]1S: 0.0
C=C[C@@H]1C(=O)NC(=O)[C@@H]1S: 1.6

**C7H14N6O2S (±0.7 kcal/mol)**

NN[C@@H]1Cc2[nH]nnc2C[C@H](S(N)(=O)=O)C1: 0.0
CCC(=O)N[C@@H](c1nnns1)N(N)CCO: 7.9

**C12H14ClN (±0.6 kcal/mol)**

CC(C)(C)c1cc2cccc(Cl)c2[nH]1: 0.0
C=C(C)/C(Cc1ccc(Cl)cc1)=N/C: 34.6
CC#CC[C@@H](CN)c1ccc(Cl)cc1: 49.3
Clc1ccc([C@@H]2N[C@H]2C2CCC2)cc1: 53.3

**C10H14N4O6 (±0.3 kcal/mol)**

COC(=O)n1nnc(C(=O)O[C@@H]2O[C@@H](C)OC[C@@H]2C)n1: 0.0
COC(=O)n1nnc(C(=O)O[C@@H]2O[C@@H](C)OC[C@H]2C)n1: 0.6
COC(=O)n1nnc(C(=O)O[C@@H]2O[C@H](C)OC[C@H]2C)n1: 1.1
COC(=O)n1nnc(C(=O)O[C@@H]2O[C@H](C)OC[C@@H]2C)n1: 2.1